**Computed reaction enthalpies from bond strengths (isolated molecules, 298.15 K, bond dissociation enthalpies in kJ/mol, ±2 kJ/mol)**

CN(C)c1nccc(CO)n1 + hydrogen peroxide, OO → water, O + CN(C)c1nccc(C(O)O)n1; broken H-C in CN(C)c1nccc(CO)n1 333.9, O-O in hydrogen peroxide, OO 209.5; formed H-O in water, O 496.4, C-O in CN(C)c1nccc(C(O)O)n1 343.5; ΔH 543.4 - 839.9 = -296.5 kJ/mol

COC(=O)c1ccnc(C(C)=O)n1 + hydrogen chloride, Cl → CC(=O)c1nccc(Cl)n1 + methyl formate, COC=O; broken C-C in COC(=O)c1ccnc(C(C)=O)n1 411.3, Cl-H in hydrogen chloride, Cl 431.1; formed C-Cl in CC(=O)c1nccc(Cl)n1 383.0, C-H in methyl formate, COC=O 415.9; ΔH 842.4 - 798.9 = 43.5 kJ/mol

COC(=O)c1ccnc(C(N)=O)n1 + water, O → COC(=O)c1cc(O)nc(C(N)=O)n1 + hydrogen, [H][H]; broken C-H in COC(=O)c1ccnc(C(N)=O)n1 449.0, O-H in water, O 496.4; formed C-O in COC(=O)c1cc(O)nc(C(N)=O)n1 491.5, H-H in hydrogen, [H][H] 435.4; ΔH 945.4 - 926.9 = 18.5 kJ/mol